**Bond strengths of Fc1ccc(NC(=S)NC(F)F)cc1, computed (isolated molecules, 298.15 K, machine-learned potential, ±0.6 kcal/mol)**

| bond | radicals formed | bond dissociation enthalpy (kcal/mol) |
| --- | --- | --- |
| C-F | fluorine atom ([F]) + FC(F)NC(=S)Nc1cc[c]cc1 | 126.3 |
| C-N | Fc1cc[c]cc1 + [NH]C(=S)NC(F)F | 94.4 |
| C-N | [NH]c1ccc(F)cc1 + FC(F)N[C]=S | 77.9 |
| C-N | Fc1ccc(N[C]=S)cc1 + [NH]C(F)F | 91.4 |
| C-N | [NH]C(=S)Nc1ccc(F)cc1 + F[CH]F | 88.2 |
| C-F | F[CH]NC(=S)Nc1ccc(F)cc1 + fluorine atom ([F]) | 119.7 |
| C-H | Fc1[c]cc(NC(=S)NC(F)F)cc1 + hydrogen atom ([H]) | 115.6 |
| C-H | Fc1c[c]c(NC(=S)NC(F)F)cc1 + hydrogen atom ([H]) | 113.0 |
| N-H | Fc1ccc([N]C(=S)NC(F)F)cc1 + hydrogen atom ([H]) | 90.2 |
| N-H | Fc1ccc(NC(=S)[N]C(F)F)cc1 + hydrogen atom ([H]) | 97.0 |
| C-H | F[C](F)NC(=S)Nc1ccc(F)cc1 + hydrogen atom ([H]) | 103.4 |